# Electron affinities of radicals, computed (isolated molecules, 298.15 K, from a machine-learned potential, ±1.8 kJ/mol)

radical              anion                 electron affinity (kJ/mol)
COC=N[NH]            COC=N[NH-]            91.7
CCC=N[NH]            CCC=N[NH-]            121.6
CC(C)(C)C=N[NH]      CC(C)(C)C=N[NH-]      127.1
COc1ccc(C=N[NH])cc1  COc1ccc(C=N[NH-])cc1  151.5
COCC=N[NH]           COCC=N[NH-]           156.3
COC(=O)C=N[NH]       COC(=O)C=N[NH-]       224.7